A relaxed molecule: calculated positions (Å); atoms in the order of the SMILES, hydrogens last

| atom | x (Å) | y (Å) | z (Å) |
| --- | --- | --- | --- |
| C1 | -1.70 | 0.85 | -2.98 |
| C2 | -0.52 | 1.05 | -2.14 |
| C3 | 0.45 | 1.20 | -1.43 |
| C4 | 1.60 | 1.35 | -0.55 |
| C5 | 1.22 | 1.56 | 0.91 |
| C6 | 0.39 | 2.80 | 1.13 |
| O7 | 0.42 | 0.46 | 1.40 |
| C8 | 1.09 | -0.68 | 1.68 |
| O9 | 2.28 | -0.81 | 1.51 |
| C10 | 0.17 | -1.75 | 2.18 |
| P11 | -0.76 | -2.69 | 0.87 |
| C12 | 0.46 | -2.65 | -0.51 |
| C13 | -1.93 | -1.41 | 0.28 |
| H14 | -1.51 | 1.22 | -3.99 |
| H15 | -2.56 | 1.39 | -2.58 |
| H16 | -1.95 | -0.20 | -3.04 |
| H17 | 2.20 | 2.20 | -0.87 |
| H18 | 2.24 | 0.47 | -0.62 |
| H19 | 2.14 | 1.59 | 1.50 |
| H20 | 0.94 | 3.68 | 0.82 |
| H21 | -0.54 | 2.75 | 0.56 |
| H22 | 0.14 | 2.91 | 2.19 |
| H23 | -0.58 | -1.33 | 2.85 |
| H24 | 0.78 | -2.47 | 2.73 |
| H25 | 0.03 | -3.19 | -1.36 |
| H26 | 0.70 | -1.64 | -0.83 |
| H27 | 1.37 | -3.16 | -0.21 |
| H28 | -2.66 | -1.20 | 1.06 |
| H29 | -2.47 | -1.81 | -0.58 |
| H30 | -1.44 | -0.48 | 0.00 |

Bonds of each atom but hydrogen, with their lengths:
C1: C2 1.46, H14 1.09, H15 1.09, H16 1.08
C2: C1 1.46, C3 1.21
C3: C2 1.21, C4 1.46
C4: C3 1.46, C5 1.52, H17 1.09, H18 1.09
C5: C4 1.52, C6 1.51, O7 1.45, H19 1.09
C6: C5 1.51, H20 1.08, H21 1.09, H22 1.09
O7: C5 1.45, C8 1.35
C8: O7 1.35, O9 1.21, C10 1.50
O9: C8 1.21
C10: C8 1.50, P11 1.86, H23 1.09, H24 1.09
P11: C10 1.86, C12 1.84, C13 1.83
C12: P11 1.84, H25 1.09, H26 1.09, H27 1.09
C13: P11 1.83, H28 1.09, H29 1.09, H30 1.09

Double bond: C8=O9
Triple bond: C2#C3

SMILES: CC#CC[C@@H](C)OC(=O)CP(C)C